Electron affinities of radicals, calculated (gas phase, 298.15 K, from a machine-learned potential, ±0.4 kcal/mol):

| radical | anion | electron affinity (kcal/mol) |
| --- | --- | --- |
| CP(C)CC[O] | CP(C)CC[O-] | 48.8 |